**Conformers, calculated (gas phase, atoms numbered as in the SMILES, hydrogens last, machine-learned potential, ±0.4 kJ/mol)**

CS(=O)(=O)c1c(Sc2nncc3ncccc23)cccc1C(N)=O:

conformer	shape	energy above the lowest (kJ/mol)
1	C1-S2-C5-C6 -105°; C5-C6-S7-C8 68°; C6-S7-C8-N9 11°; C20-C21-C22-N23 -73°; C21-C22-N23-H35 -31°	0.00
2	C1-S2-C5-C6 -92°; C5-C6-S7-C8 -82°; C6-S7-C8-N9 -22°; C20-C21-C22-N23 -69°; C21-C22-N23-H35 -172°	3.78
3	C1-S2-C5-C6 -89°; C5-C6-S7-C8 107°; C6-S7-C8-N9 -17°; C20-C21-C22-N23 -70°; C21-C22-N23-H35 -172°	7.32
4	C1-S2-C5-C6 -90°; C5-C6-S7-C8 -143°; C6-S7-C8-N9 -105°; C20-C21-C22-N23 -62°; C21-C22-N23-H35 -29°	9.41

COC(=O)CSSCC(=O)O:

conformer	shape	energy above the lowest (kJ/mol)
1	C1-O2-C3-O4 -3°; O2-C3-C5-S6 -66°; C3-C5-S6-S7 -35°; C5-S6-S7-C8 -83°; S6-S7-C8-C9 73°	0.00
2	C1-O2-C3-O4 -2°; O2-C3-C5-S6 -100°; C3-C5-S6-S7 -87°; C5-S6-S7-C8 90°; S6-S7-C8-C9 -134°; hydrogen bond O11-H···O4 1.79 Å	2.97
3	C1-O2-C3-O4 -2°; O2-C3-C5-S6 -91°; C3-C5-S6-S7 -83°; C5-S6-S7-C8 87°; S6-S7-C8-C9 169°	6.97